# Computed electron affinities of radicals (gas phase, 298.15 K, ±0.6 kcal/mol)

radical	anion	electron affinity (kcal/mol)
[NH]CC(=O)C(=O)F	[NH-]CC(=O)C(=O)F	50.8
N[CH]C(=O)C(=O)F	N[CH-]C(=O)C(=O)F	43.6
N[CH]C(=O)C(=O)[N+](=O)[O-]	N[CH-]C(=O)C(=O)[N+](=O)[O-]	54.8
[NH]CC(=O)C(=O)c1ccc(C(F)(F)F)cc1	[NH-]CC(=O)C(=O)c1ccc(C(F)(F)F)cc1	52.9
N[CH]C(=O)C(=O)c1ccc(C(F)(F)F)cc1	N[CH-]C(=O)C(=O)c1ccc(C(F)(F)F)cc1	45.5
[NH]c1ccc(C(=O)C(=O)c2ccc(F)cc2)cc1	[NH-]c1ccc(C(=O)C(=O)c2ccc(F)cc2)cc1	64.5
O=C(Br)C(=O)[CH]c1ccccc1	O=C(Br)C(=O)[CH-]c1ccccc1	67.8
O=C([C]1CC1)C(=O)c1ccco1	O=C(C(=O)[C-]1CC1)c1ccco1	52.7
O=C([C]1CC1)C(=O)c1ccncc1	O=C(C(=O)[C-]1CC1)c1ccncc1	57.8
O=C([C]1CCC1)C(=O)c1ccco1	O=C(C(=O)[C-]1CCC1)c1ccco1	49.5
O=C([CH]CO)C(=O)Oc1ccccc1	O=C([CH-]CO)C(=O)Oc1ccccc1	63.8
O=C([CH]CO)C(=O)c1ccccc1	O=C([CH-]CO)C(=O)c1ccccc1	62.8